**Electron affinities of radicals, calculated (isolated molecules, 298.15 K, ±2 kJ/mol)**

{"radical": "CN(C)c1nc([NH])c[nH]1", "anion": "CN(C)c1nc([NH-])c[nH]1", "electron_affinity_kj_per_mol": 76}
{"radical": "CP(C)CNC(=O)[C](N)CN", "anion": "CP(C)CNC(=O)[C-](N)CN", "electron_affinity_kj_per_mol": 111}
{"radical": "CN(C)C1=NC(N)=C[N]1", "anion": "CN(C)c1nc(N)c[n-]1", "electron_affinity_kj_per_mol": 137}
{"radical": "[CH2]C(=O)NCc1nncc2c(C)c(C)ccc12", "anion": "[CH2-]C(=O)NCc1nncc2c(C)c(C)ccc12", "electron_affinity_kj_per_mol": 181}
{"radical": "CSC1[CH]C(=O)N(CN)CC1", "anion": "CSC1[CH-]C(=O)N(CN)CC1", "electron_affinity_kj_per_mol": 181}
{"radical": "CS(=O)(=O)[C]1COC(C(F)(F)F)C1", "anion": "CS(=O)(=O)[C-]1COC(C(F)(F)F)C1", "electron_affinity_kj_per_mol": 240}
{"radical": "[O]CCC(=O)C=CCC=O", "anion": "O=CCC=CC(=O)CC[O-]", "electron_affinity_kj_per_mol": 245}
{"radical": "[CH2]S(=O)(=O)C1COC(C(F)(F)F)C1", "anion": "[CH2-]S(=O)(=O)C1COC(C(F)(F)F)C1", "electron_affinity_kj_per_mol": 255}
{"radical": "O=CCC=CC(=O)[CH]CO", "anion": "O=CCC=CC(=O)[CH-]CO", "electron_affinity_kj_per_mol": 256}
{"radical": "CCNC(=O)[CH]C=O", "anion": "CCNC(=O)[CH-]C=O", "electron_affinity_kj_per_mol": 274}
{"radical": "O=C[CH]C=CC(=O)CCO", "anion": "O=C[CH-]C=CC(=O)CCO", "electron_affinity_kj_per_mol": 277}
{"radical": "CP(C)C[N]C(=O)C(N)CN", "anion": "CP(C)C[N-]C(=O)C(N)CN", "electron_affinity_kj_per_mol": 295}
{"radical": "CC(=O)[N]Cc1nncc2c(C)c(C)ccc12", "anion": "CC(=O)[N-]Cc1nncc2c(C)c(C)ccc12", "electron_affinity_kj_per_mol": 297}
{"radical": "CC[N]C(=O)CC=O", "anion": "CC[N-]C(=O)CC=O", "electron_affinity_kj_per_mol": 301}
{"radical": "[O]c1nccc(O)n1", "anion": "[O-]c1nccc(O)n1", "electron_affinity_kj_per_mol": 320}
{"radical": "[O]c1ccnc(O)n1", "anion": "[O-]c1ccnc(O)n1", "electron_affinity_kj_per_mol": 340}
{"radical": "N#CC([O])(CCF)C(F)(F)F", "anion": "N#CC([O-])(CCF)C(F)(F)F", "electron_affinity_kj_per_mol": 378}
{"radical": "CC(=O)c1ccccc1C([O])=O", "anion": "CC(=O)c1ccccc1C(=O)[O-]", "electron_affinity_kj_per_mol": 385}